## Conformers of S[C@H]1CC[C@@H](c2ccccc2)C1, computed (gas phase, atoms numbered as in the SMILES, hydrogens last, machine-learned potential, ±0.4 kJ/mol)

conformer: shape, relative energy (kJ/mol)
1: H13-S1-C2-C3 60°; C4-C5-C6-C7 -116°, 0.00
2: H13-S1-C2-C3 -172°; C4-C5-C6-C7 -117°, 1.33
3: H13-S1-C2-C3 63°; C4-C5-C6-C7 54°, 2.05
4: H13-S1-C2-C3 -60°; C4-C5-C6-C7 -47°, 4.60
5: H13-S1-C2-C3 179°; C4-C5-C6-C7 130°, 4.63